**Bond lengths and angles, computed (gas phase, atoms numbered as in the SMILES, hydrogens last)**

C/N=C(\C#N)CC1CC1:

bond	length (Å)
C1-N2	1.449
N2=C3	1.271
C3-C4	1.461
C4#N5	1.158
C3-C6	1.502
C6-C7	1.508
C7-C8	1.503
C8-C9	1.503
C9-C7	1.501
C1-H10	1.088
C1-H11	1.092
C1-H12	1.089
C6-H13	1.089
C6-H14	1.093
C7-H15	1.082
C8-H16	1.079
C8-H17	1.080
C9-H18	1.080
C9-H19	1.079

angle	value (degrees)
C1-N2-C3	120.2
N2-C3-C4	122.7
N2-C3-C6	121.5
C4-C3-C6	115.8
C3-C4-N5	178.9
C3-C6-C7	112.0
C6-C7-C8	119.6
C6-C7-C9	119.1
C8-C7-C9	60.0
C7-C8-C9	59.9
C8-C9-C7	60.1

C/N=C(/C#N)CC=O:

bond	length (Å)
C1-N2	1.450
N2=C3	1.271
C3-C4	1.451
C4#N5	1.158
C3-C6	1.518
C6-C7	1.514
C7=O8	1.204
C1-H9	1.089
C1-H10	1.089
C1-H11	1.088
C6-H12	1.090
C6-H13	1.086
C7-H14	1.103

angle	value (degrees)
C1-N2-C3	120.0
N2-C3-C4	116.7
N2-C3-C6	128.1
C4-C3-C6	115.1
C3-C4-N5	175.8
C3-C6-C7	110.1
C6-C7-O8	123.2

C/N=C(\C#N)CCC(=O)O:

bond	length (Å)
C1-N2	1.448
N2=C3	1.269
C3-C4	1.458
C4#N5	1.158
C3-C6	1.504
C6-C7	1.515
C7-C8	1.504
C8=O9	1.203
C8-O10	1.346
C1-H11	1.088
C1-H12	1.089
C1-H13	1.092
C6-H14	1.091
C6-H15	1.091
C7-H16	1.091
C7-H17	1.087
O10-H18	0.965

angle	value (degrees)
C1-N2-C3	120.4
N2-C3-C4	123.1
N2-C3-C6	121.7
C4-C3-C6	115.2
C3-C4-N5	178.8
C3-C6-C7	112.3
C6-C7-C8	111.7
C7-C8-O9	125.4
C7-C8-O10	111.7
O9-C8-O10	122.9

C/N=C(/C#N)CCl:

bond	length (Å)
C1-N2	1.448
N2=C3	1.271
C3-C4	1.450
C4#N5	1.157
C3-C6	1.510
C6-Cl7	1.783
C1-H8	1.088
C1-H9	1.089
C1-H10	1.090
C6-H11	1.084
C6-H12	1.085

angle	value (degrees)
C1-N2-C3	120.1
N2-C3-C4	117.1
N2-C3-C6	128.1
C4-C3-C6	114.8
C3-C4-N5	176.2
C3-C6-Cl7	110.1

C/N=C(\C#N)CCl:

bond	length (Å)
C1-N2	1.449
N2=C3	1.269
C3-C4	1.457
C4#N5	1.158
C3-C6	1.498
C6-Cl7	1.782
C1-H8	1.088
C1-H9	1.088
C1-H10	1.091
C6-H11	1.087
C6-H12	1.084

angle	value (degrees)
C1-N2-C3	120.1
N2-C3-C4	123.8
N2-C3-C6	120.0
C4-C3-C6	116.2
C3-C4-N5	178.6
C3-C6-Cl7	110.0

C/N=C(/C#N)COC(F)(F)F:

bond	length (Å)
C1-N2	1.450
N2=C3	1.270
C3-C4	1.449
C4#N5	1.157
C3-C6	1.514
C6-O7	1.433
O7-C8	1.344
C8-F9	1.334
C8-F10	1.316
C8-F11	1.338
C1-H12	1.089
C1-H13	1.090
C1-H14	1.086
C6-H15	1.087
C6-H16	1.090

angle	value (degrees)
C1-N2-C3	119.6
N2-C3-C4	117.4
N2-C3-C6	127.1
C4-C3-C6	115.4
C3-C4-N5	176.3
C3-C6-O7	106.7
C6-O7-C8	114.5
O7-C8-F9	112.4
O7-C8-F10	108.2
O7-C8-F11	112.1
F9-C8-F10	108.9
F9-C8-F11	106.7
F10-C8-F11	108.5